**Computed reaction thermochemistry (gas phase, 298.15 K, machine-learned potential, ±0.8 kcal/mol)**

reaction: type | reaction enthalpy (kcal/mol) | Gibbs energy of reaction (kcal/mol)
C=CCC=COC(C=C)CC(C)=O + CN (methylamine) → C=CCC=COC(C=C)CC(C)=NC + O (water): imine formation with methylamine | 1.7 | 3.0
C=CCC=COC(C=C)CC(C)=O + C=CC=C (1,3-butadiene) → C=CCC1CC=CCC1OC(C=C)CC(C)=O: Diels-Alder reaction with 1,3-butadiene | -37.8 | -22.7
C=CCC=COC(C=C)CC(C)=O + BrBr (bromine) → C=CCC(Br)C(Br)OC(C=C)CC(C)=O: addition of bromine to the C=C bond | -27.3 | -15.5
C=CCC=COC(C=C)CC(C)=O + C#N (hydrogen cyanide) → C=CCC=COC(C=C)CC(C)(O)C#N: addition of hydrogen cyanide to the carbonyl group | -11.6 | 0.1
C=CCC=COC(C=C)CC(C)=O + NO (hydroxylamine) → C=CCC=COC(C=C)CC(C)=NO + O (water): oxime formation | -9.4 | -7.7
C=CCC=COC(C=C)CC(C)=O + BrBr (bromine) → C=CC(CC(C)=O)OC=CCC(Br)CBr: addition of bromine to the C=C bond | -29.4 | -17.3
C=CCC=COC(C=C)CC(C)=O + [H][H] (hydrogen) → C=CCC=COC(CC)CC(C)=O: hydrogenation of the C=C bond | -30.8 | -22.3
C=CCC=COC(C=C)CC(C)=O + Br (hydrogen bromide) → C=CC(CC(C)=O)OC=CCCCBr: addition of hydrogen bromide to the C=C bond | -17.3 | -6.0
Nc1cnc(-c2ccccc2)cn1 + O[N+](=O)[O-] (nitric acid) → Nc1cnc(-c2cccc([N+](=O)[O-])c2)cn1 + O (water): nitration of the aromatic ring with nitric acid | -30.9 | -29.4
Nc1cnc(-c2ccccc2)cn1 + O[N+](=O)[O-] (nitric acid) → Nc1cnc(-c2ccc([N+](=O)[O-])cc2)cn1 + O (water): nitration of the aromatic ring with nitric acid | -31.0 | -29.5
Nc1cnc(-c2ccccc2)cn1 + ClCl (chlorine) → Nc1cnc(-c2cccc(Cl)c2)cn1 + Cl (hydrogen chloride): chlorination of the aromatic ring | -29.6 | -29.0
Nc1cnc(-c2ccccc2)cn1 + ClCl (chlorine) → Nc1cnc(-c2ccccc2)c(Cl)n1 + Cl (hydrogen chloride): chlorination of the aromatic ring | -27.9 | -27.2
N#Cc1ccc(C2CC2)nc1 + [H][H] (hydrogen) → CCCc1ccc(C#N)cn1: opening of the three-membered ring with hydrogen | -33.9 | -26.2
N#Cc1ccc(C2CC2)nc1 + O[N+](=O)[O-] (nitric acid) → N#Cc1ccc(C2CC2)nc1[N+](=O)[O-] + O (water): nitration of the aromatic ring with nitric acid | -23.3 | -21.9
N#Cc1ccc(C2CC2)nc1 + ClCl (chlorine) → N#Cc1cnc(C2CC2)c(Cl)c1 + Cl (hydrogen chloride): chlorination of the aromatic ring | -27.1 | -26.5
N#Cc1ccc(C2CC2)nc1 + C (methane) → C#N (hydrogen cyanide) + Cc1ccc(C2CC2)nc1: exchange of groups with methane | 8.4 | 7.3
N#Cc1ccc(C2CC2)nc1 + ClCl (chlorine) → N#Cc1ccc(C2(Cl)CC2)nc1 + Cl (hydrogen chloride): chlorination of a saturated carbon | -27.5 | -26.7
N#Cc1ccc(C2CC2)nc1 + [H][H] (hydrogen) → CC(C)c1ccc(C#N)cn1: opening of the three-membered ring with hydrogen | -35.2 | -27.4
N#Cc1ccc(C2CC2)nc1 + O (water) → NC(=O)c1ccc(C2CC2)nc1: addition of water to the C≡N bond | -18.1 | -6.8
N#Cc1ccc(C2CC2)nc1 + O[N+](=O)[O-] (nitric acid) → N#Cc1cnc(C2CC2)c([N+](=O)[O-])c1 + O (water): nitration of the aromatic ring with nitric acid | -23.1 | -21.8